## Enthalpies of homolysis, computed (isolated molecules, 298.15 K, ±2 kJ/mol)

### NCc1nc(CO)cs1

| bond | radicals formed | enthalpy of homolysis (kJ/mol) |
| --- | --- | --- |
| C-N | [NH2] + [CH2]c1nc(CO)cs1 | 302.2 |
| C-C | [CH2]N + OCc1cs[c]n1 | 404.1 |
| C-C | NCc1n[c]cs1 + [CH2]O | 429.3 |
| C-O | [CH2]c1csc(CN)n1 + [OH] | 342.9 |
| N-H | [NH]Cc1nc(CO)cs1 + [H] | 421.5 |
| C-H | N[CH]c1nc(CO)cs1 + [H] | 323.7 |
| C-H | NCc1nc([CH]O)cs1 + [H] | 341.6 |
| O-H | NCc1nc(C[O])cs1 + [H] | 440.8 |
| C-H | NCc1nc(CO)[c]s1 + [H] | 495.4 |

### NCc1nc(Cc2ccccc2)cs1

| bond | radicals formed | enthalpy of homolysis (kJ/mol) |
| --- | --- | --- |
| C-N | [NH2] + [CH2]c1nc(Cc2ccccc2)cs1 | 300.1 |
| C-C | [CH2]N + [c]1nc(Cc2ccccc2)cs1 | 399.6 |
| C-C | NCc1n[c]cs1 + [CH2]c1ccccc1 | 392.7 |
| C-C | [CH2]c1csc(CN)n1 + [c]1ccccc1 | 380.2 |
| N-H | [NH]Cc1nc(Cc2ccccc2)cs1 + [H] | 417.7 |
| C-H | N[CH]c1nc(Cc2ccccc2)cs1 + [H] | 321.5 |
| C-H | NCc1nc([CH]c2ccccc2)cs1 + [H] | 339.6 |
| C-H | NCc1nc(Cc2[c]cccc2)cs1 + [H] | 470.5 |
| C-H | NCc1nc(Cc2c[c]ccc2)cs1 + [H] | 470.7 |
| C-H | NCc1nc(Cc2cc[c]cc2)cs1 + [H] | 472.2 |
| C-H | NCc1nc(Cc2ccccc2)[c]s1 + [H] | 494.7 |

### NCc1nc(Cl)cs1

| bond | radicals formed | enthalpy of homolysis (kJ/mol) |
| --- | --- | --- |
| C-N | [NH2] + [CH2]c1nc(Cl)cs1 | 301.5 |
| C-C | [CH2]N + Clc1cs[c]n1 | 408.1 |
| C-Cl | NCc1n[c]cs1 + [Cl] | 404.9 |
| N-H | [NH]Cc1nc(Cl)cs1 + [H] | 416.7 |
| C-H | N[CH]c1nc(Cl)cs1 + [H] | 316.7 |
| C-H | NCc1nc(Cl)[c]s1 + [H] | 500.3 |